Geometry, computed (gas phase, Å, at the energy minimum)

**OC[C@H]1CCC=C1c1ccncc1, C11H13NO**

26
OC[C@H]1CCC=C1c1ccncc1 C11H13NO
C -0.412 -2.426 -1.269
C -0.502 -1.090 1.844
C 1.265 3.152 0.630
H 1.752 1.157 1.232
H -0.745 -0.476 -2.396
H 1.956 3.609 1.327
C -0.390 -0.940 -1.486
C -0.479 2.065 -1.129
C 0.261 1.187 -0.331
H -2.070 -0.811 0.741
H -0.448 -0.084 2.272
H 1.438 -2.916 -0.261
C 0.428 -2.606 0.008
N 0.568 3.990 -0.138
C 0.483 -1.221 0.684
H 0.002 -2.969 -2.120
O -1.831 -1.400 1.461
H 1.481 -1.017 1.079
H -1.437 -2.777 -1.133
C -0.290 3.432 -0.999
H -1.205 1.691 -1.837
C 1.147 1.768 0.577
H -0.859 4.118 -1.612
C 0.120 -0.272 -0.440
H -0.244 -1.804 2.624
H 0.011 -3.360 0.673

Rotational constants (GHz): 1.660, 0.504, 0.462

**CC(=O)C(=O)/C=C/[C@H](O)CN, C7H11NO3**

22
CC(=O)C(=O)/C=C/[C@H](O)CN C7H11NO3
H -0.719 1.394 0.489
H 0.806 -1.274 4.539
C -1.140 0.477 -1.467
O -0.952 -0.778 -2.070
O 1.293 -2.691 1.819
C -0.485 1.566 -2.315
H 2.067 -2.504 4.226
C 0.023 -0.558 0.490
C 1.177 -1.686 2.483
H 0.589 1.379 -2.336
H 2.377 -0.761 3.979
H -0.654 2.544 -1.856
H -2.216 0.707 -1.401
O 0.442 0.570 2.550
C 1.641 -1.560 3.902
N -0.997 1.448 -3.679
C -0.595 0.479 -0.082
H -1.909 1.878 -3.760
H -1.037 -0.611 -3.018
H -0.389 1.912 -4.338
C 0.520 -0.438 1.872
H 0.159 -1.494 -0.028

Rotational constants (GHz): 2.979, 0.423, 0.384

**CC(=O)C(=O)/C=C\[C@H](O)CN, C7H11NO3**

22
CC(=O)C(=O)/C=C\[C@H](O)CN C7H11NO3
O 0.196 1.285 0.252
O 2.810 0.603 2.394
N -2.159 -0.578 -2.555
H -0.168 -0.035 -1.935
C 1.950 1.260 1.853
H -2.070 -0.666 -3.556
H 1.817 -1.355 1.362
H 1.921 3.236 1.063
C 0.029 -1.639 0.293
C -1.194 -1.172 -0.422
H -0.447 -1.739 -2.346
H -2.461 0.368 -2.363
O -2.149 -2.212 -0.354
H 0.121 -2.719 0.344
C 0.948 0.580 0.903
C 0.986 -0.886 0.858
H -2.764 -2.026 -1.076
C -0.888 -0.854 -1.886
H -1.579 -0.262 0.049
C 1.793 2.741 2.024
H 0.782 2.970 2.358
H 2.524 3.100 2.740

Rotational constants (GHz): 2.414, 0.517, 0.457

**CCC/N=C/CF, C5H10FN**

17
CCC/N=C/CF C5H10FN
C 0.985 -2.099 -1.588
C -1.736 1.137 0.428
H 0.952 -1.463 -2.468
H -2.495 1.911 0.332
H -0.408 2.335 1.629
F -0.009 -3.062 -1.686
H 1.658 1.166 1.133
N 0.914 -0.033 -0.369
C 0.763 -1.289 -0.352
C -0.370 1.741 0.715
H 0.450 -0.002 1.698
C 0.713 0.683 0.880
H 1.941 -2.622 -1.542
H -2.041 0.466 1.233
H 0.482 -1.844 0.550
H -1.722 0.564 -0.498
H -0.078 2.411 -0.095

Rotational constants (GHz): 5.394, 1.155, 1.014

**C[C@](O)(C#N)c1ccncc1, C8H8N2O**

19
C[C@](O)(C#N)c1ccncc1 C8H8N2O
H -0.268 1.840 3.015
H 0.169 2.095 0.594
H 1.689 -1.365 -1.179
C 1.551 -0.353 -1.554
C -0.349 0.985 2.357
C -0.579 -1.195 0.762
H 1.763 -0.329 -2.620
H -1.102 -2.155 2.609
C -0.097 1.128 0.997
H -0.686 -2.089 0.165
N -0.703 -0.166 2.932
N -0.279 2.498 -2.236
C -0.109 1.428 -1.831
H -1.615 -0.626 -1.927
H 2.227 0.320 -1.032
C -0.812 -1.229 2.131
C 0.104 0.056 -1.310
C -0.214 0.012 0.177
O -0.689 -0.856 -2.046

Rotational constants (GHz): 2.101, 0.836, 0.691